# Computed bonds broken and formed (isolated molecules, 298.15 K, bond dissociation enthalpies in kcal/mol, from a machine-learned potential, ±0.5 kcal/mol)

CC(Cl)C=O + hydrogen sulfide, S -> methanethiol, CS + O=CCCl; broken C-C in CC(Cl)C=O 80.2, S-H in hydrogen sulfide, S 90.9; formed C-S in methanethiol, CS 74.4, C-H in O=CCCl 88.5; ΔH 171.1 - 162.9 = 8.2 kcal/mol

Cc1ccc(N)cc1 + bromine, BrBr -> hydrogen bromide, Br + Nc1ccc(CBr)cc1; broken H-C in Cc1ccc(N)cc1 88.3, Br-Br in bromine, BrBr 46.0; formed H-Br in hydrogen bromide, Br 87.2, C-Br in Nc1ccc(CBr)cc1 58.3; ΔH 134.3 - 145.5 = -11.2 kcal/mol

CC(=O)N1C=CC=CC1 + hydrogen sulfide, S -> CC(=O)S + C1=CCNC=C1; broken C-N in CC(=O)N1C=CC=CC1 71.5, S-H in hydrogen sulfide, S 90.9; formed C-S in CC(=O)S 74.1, N-H in C1=CCNC=C1 76.1; ΔH 162.4 - 150.2 = 12.2 kcal/mol

CN(CN)C(=O)CC=O + hydrogen bromide, Br -> CN(CN)C(=O)CBr + formaldehyde, C=O; broken C-C in CN(CN)C(=O)CC=O 79.6, Br-H in hydrogen bromide, Br 87.2; formed C-Br in CN(CN)C(=O)CBr 65.2, C-H in formaldehyde, C=O 88.1; ΔH 166.8 - 153.3 = 13.5 kcal/mol

mercaptocyclohexane, SC1CCCCC1 + hydrogen bromide, Br -> SC1CCC(Br)CC1 + hydrogen, [H][H]; broken C-H in mercaptocyclohexane, SC1CCCCC1 99.2, Br-H in hydrogen bromide, Br 87.2; formed C-Br in SC1CCC(Br)CC1 71.9, H-H in hydrogen, [H][H] 104.1; ΔH 186.4 - 176.0 = 10.4 kcal/mol